Computed geometry (isolated molecules, Å, at the energy minimum):

CO[C@@](C)(CNC(=O)c1nnsn1)Oc1ncn[nH]1, C8H11N7O3S

Rotational constants (GHz): 0.540, 0.214, 0.162

30
C8H11N7O3S
C -2.010 -2.155 -2.292
O -1.592 -0.808 -2.121
C -0.884 -0.515 -0.970
C 0.310 -1.410 -0.724
C -0.528 0.972 -1.126
N 0.627 1.413 -0.392
C 1.830 1.513 -0.993
O 2.056 1.318 -2.172
C 2.928 1.910 -0.044
N 2.687 2.032 1.299
N 3.755 2.368 1.946
S 5.000 2.517 0.863
N 4.158 2.141 -0.457
O -1.874 -0.724 0.100
C -1.579 -0.459 1.363
N -0.643 0.314 1.871
C -0.881 0.217 3.216
N -1.891 -0.550 3.555
N -2.328 -0.989 2.341
H -1.173 -2.797 -2.565
H -2.493 -2.538 -1.394
H -2.727 -2.140 -3.106
H 1.012 -1.290 -1.547
H 0.805 -1.131 0.203
H 0.000 -2.450 -0.655
H -0.325 1.124 -2.182
H -1.399 1.561 -0.844
H 0.566 1.423 0.618
H -0.287 0.732 3.948
H -3.121 -1.599 2.261

O[C@@H](c1cnc2c(c1)CSCC2)c1cnc2cccnc2c1, C17H15N3OS

Rotational constants (GHz): 0.471, 0.138, 0.123

37
C17H15N3OS
O -1.227 2.117 -2.026
C -0.125 1.956 -1.146
C -0.580 1.675 0.266
C -0.242 2.525 1.309
N -0.597 2.326 2.584
C -1.338 1.253 2.851
C -1.754 0.340 1.868
C -1.354 0.552 0.561
C -2.593 -0.817 2.302
S -1.809 -1.770 3.645
C -1.148 -0.416 4.675
C -1.692 0.956 4.275
C 0.729 0.832 -1.677
C 1.986 0.590 -1.062
N 2.816 -0.361 -1.409
C 2.431 -1.176 -2.434
C 3.290 -2.219 -2.841
C 2.892 -3.032 -3.868
C 1.641 -2.797 -4.482
N 0.814 -1.836 -4.134
C 1.202 -1.023 -3.113
C 0.339 0.024 -2.708
H -1.821 2.760 -1.634
H 0.481 2.870 -1.132
H 0.355 3.409 1.115
H -1.633 -0.139 -0.225
H -2.744 -1.524 1.488
H -3.571 -0.474 2.639
H -1.412 -0.643 5.705
H -0.063 -0.418 4.585
H -2.776 0.966 4.409
H -1.262 1.726 4.913
H 2.302 1.226 -0.240
H 4.233 -2.344 -2.329
H 3.513 -3.844 -4.216
H 1.317 -3.434 -5.295
H -0.599 0.165 -3.222

CCCCCCCCC, C9H20

Rotational constants (GHz): 5.222, 0.400, 0.383

29
C9H20
C 3.953 0.999 2.638
C 3.075 -0.099 2.053
C 1.966 0.449 1.167
C 1.081 -0.639 0.576
C -0.025 -0.095 -0.318
C -0.898 -1.196 -0.906
C -1.961 -0.697 -1.878
C -3.023 0.187 -1.236
C -4.115 0.582 -2.219
H 4.426 1.579 1.846
H 4.740 0.589 3.269
H 3.361 1.687 3.243
H 3.690 -0.791 1.471
H 2.632 -0.686 2.861
H 2.407 1.037 0.357
H 1.349 1.142 1.748
H 1.700 -1.335 0.001
H 0.635 -1.223 1.387
H 0.421 0.484 -1.132
H -0.637 0.602 0.259
H -0.253 -1.916 -1.418
H -1.383 -1.744 -0.092
H -1.479 -0.146 -2.692
H -2.456 -1.556 -2.340
H -3.464 -0.345 -0.388
H -2.560 1.088 -0.829
H -4.865 1.218 -1.752
H -3.696 1.126 -3.066
H -4.621 -0.301 -2.612

C=CC[C@@H]1C[C@H]1/C=C/c1ccccc1, C14H16

Rotational constants (GHz): 1.597, 0.272, 0.251

30
C14H16
C 1.416 1.294 2.829
C 2.231 2.279 2.454
C 2.759 2.491 1.064
C 2.387 1.414 0.085
C 2.233 1.744 -1.366
C 1.008 1.439 -0.533
C 0.289 0.176 -0.739
C -1.023 0.018 -0.524
C -1.791 -1.220 -0.694
C -1.278 -2.354 -1.334
C -2.039 -3.508 -1.452
C -3.334 -3.555 -0.941
C -3.861 -2.432 -0.316
C -3.096 -1.278 -0.197
H 1.060 0.550 2.130
H 1.079 1.215 3.853
H 2.550 3.005 3.194
H 2.394 3.454 0.691
H 3.848 2.589 1.109
H 2.770 0.427 0.314
H 2.387 2.770 -1.668
H 2.527 1.004 -2.095
H 0.392 2.285 -0.255
H 0.891 -0.666 -1.068
H -1.590 0.874 -0.171
H -0.282 -2.333 -1.753
H -1.624 -4.373 -1.951
H -3.925 -4.454 -1.037
H -4.867 -2.452 0.079
H -3.510 -0.405 0.292

C=CC[C@@H]1C[C@H]1/C=C\c1ccccc1, C14H16

Rotational constants (GHz): 1.177, 0.401, 0.337

30
C14H16
C 2.132 -1.969 0.642
C 1.214 -2.759 1.199
C 0.109 -2.304 2.108
C 0.133 -0.837 2.430
C -1.129 -0.130 2.809
C -0.497 0.139 1.461
C 0.148 1.440 1.231
C 0.301 2.081 0.062
C -0.109 1.615 -1.274
C -0.639 2.540 -2.179
C -1.044 2.149 -3.449
C -0.909 0.822 -3.845
C -0.357 -0.103 -2.966
C 0.042 0.289 -1.692
H 2.140 -0.900 0.808
H 2.902 -2.378 0.004
H 1.250 -3.825 0.999
H 0.151 -2.887 3.033
H -0.854 -2.552 1.650
H 1.036 -0.485 2.915
H -1.073 0.656 3.547
H -2.044 -0.704 2.818
H -0.995 -0.309 0.614
H 0.510 1.941 2.124
H 0.740 3.071 0.092
H -0.744 3.574 -1.875
H -1.463 2.878 -4.128
H -1.221 0.515 -4.833
H -0.228 -1.131 -3.273
H 0.498 -0.435 -1.031

OCC[C@@]1(O)CCO1, C5H10O3

Rotational constants (GHz): 4.066, 1.445, 1.344

18
C5H10O3
O -2.235 1.076 0.866
C -0.978 1.658 0.499
C -0.375 0.820 -0.607
C -0.011 -0.579 -0.140
O -1.124 -1.345 0.154
C 1.011 -1.355 -0.975
C 1.960 -1.139 0.206
O 0.921 -0.491 0.971
H -2.535 1.479 1.681
H -0.301 1.666 1.355
H -1.131 2.682 0.154
H -1.068 0.751 -1.448
H 0.532 1.317 -0.953
H -1.778 -0.763 0.563
H 1.293 -0.896 -1.918
H 0.706 -2.384 -1.128
H 2.322 -2.037 0.703
H 2.792 -0.461 0.017